Computed positions (nm), a relaxed molecule. Atoms in no particular order

atom x y z
H1 0.1317 -0.2099 -0.1401
C2 0.0131 -0.2821 0.0249
C3 0.0481 -0.0422 -0.0386
H4 0.1089 0.1665 0.1411
H5 0.0088 -0.3844 -0.0120
H6 -0.1640 -0.0076 -0.0652
H7 0.0761 0.2536 -0.0733
H8 0.1276 -0.0236 0.0326
N9 0.0284 0.0695 -0.1326
H10 -0.1758 0.2131 0.0430
H11 0.0922 -0.2768 0.0998
C12 0.0392 -0.1837 -0.0884
H13 -0.0017 0.0335 -0.2224
H14 -0.1318 0.0968 0.1676
C15 -0.0738 0.0407 -0.0291
O16 0.0644 0.3134 0.0018
H17 0.0022 0.2961 0.1929
H18 -0.0813 -0.2598 0.0744
C19 0.0258 0.2304 0.1093
C20 -0.0966 0.1459 0.0765
H21 -0.0413 -0.1898 -0.1623

Bonds of each atom but hydrogen, with their lengths:
C2: H5 0.1088, H11 0.1091, C12 0.1523, H18 0.1089
C3: H8 0.1083, N9 0.1473, C12 0.1503, C15 0.1477
N9: C3 0.1473, H13 0.1013, C15 0.1483
C12: H1 0.1092, C2 0.1523, C3 0.1503, H21 0.1094
C15: C3 0.1477, H6 0.1085, N9 0.1483, C20 0.1508
O16: H7 0.0967, C19 0.1412
C19: H4 0.1095, O16 0.1412, H17 0.1089, C20 0.1523
C20: H10 0.1091, H14 0.1093, C15 0.1508, C19 0.1523

SMILES: CC[C@H]1N[C@@H]1CCO

Atoms in the order of the SMILES: C2, C12, C3, N9, C15, C20, C19, O16